# Proton affinities, computed (gas phase, 298.15 K, from a machine-learned potential, ±0.5 kcal/mol)

## CCOc1cccc(C2CC2)c1

ion formed,atom,proton affinity (kcal/mol)
CC[OH+]c1cccc(C2CC2)c1,O,194.4

## C=CC(CF)OC=Cc1ccc(C)cc1

ion formed,atom,proton affinity (kcal/mol)
C=CC(CF)[OH+]C=Cc1ccc(C)cc1,O,195.5

## CC(=O)ON1CC(N)CC1=O

ion formed,atom,proton affinity (kcal/mol)
CC(=O)ON1CC([NH3+])CC1=O,N,220.9
CC(=O)ON1CC(N)CC1=[OH+],O,214.6

## CC(=O)Nc1ccc2ccc(NC(C)=O)nc2c1

ion formed,atom,proton affinity (kcal/mol)
CC(=O)Nc1ccc2ccc(NC(C)=O)[nH+]c2c1,N,239.3
CC(=O)Nc1ccc2ccc(NC(C)=[OH+])cc2n1,O,216.7

## C#CCC=CC(=O)CC(C)C

ion formed,atom,proton affinity (kcal/mol)
C#CCC=CC(=[OH+])CC(C)C,O,207.9

## C[Si](C)(C)C=Cc1nn[nH]n1

ion formed,atom,proton affinity (kcal/mol)
C[Si](C)(C)C=Cc1n[nH]n[nH+]1,N,209.6
C[Si](C)(C)C=Cc1nn[nH][nH+]1,N,195.8
C[Si](C)(C)C=Cc1n[nH][nH+]n1,N,192.4

## COC1=CCCC1

ion formed,atom,proton affinity (kcal/mol)
C[OH+]C1=CCCC1,O,186.1

## CNC1CNC(C(=O)OC)C1

ion formed,atom,proton affinity (kcal/mol)
C[NH2+]C1CNC(C(=O)OC)C1,N,238.8
CNC1C[NH2+]C(C(=O)OC)C1,N,234.6